## Computed bonds broken and formed (gas phase, 298.15 K, bond dissociation enthalpies in kJ/mol, ±2 kJ/mol)

C[SiH2][Si](C)(C)C + methane (C) -> C[Si](C)(C)C + C[SiH3]
Broken: Si-Si in C[SiH2][Si](C)(C)C 331, C-H in methane (C) 438
Formed: Si-C in C[Si](C)(C)C 389, Si-H in C[SiH3] 388
ΔH = 769 - 777 = -8 kJ/mol

COC1CCC(C)CC1 + chlorine (ClCl) -> COC1(Cl)CCC(C)CC1 + hydrogen chloride (Cl)
Broken: C-H in COC1CCC(C)CC1 398, Cl-Cl in chlorine (ClCl) 242
Formed: C-Cl in COC1(Cl)CCC(C)CC1 360, H-Cl in hydrogen chloride (Cl) 431
ΔH = 640 - 791 = -151 kJ/mol

CCC(Br)CC(=O)O + hydrogen chloride (Cl) -> O=C(O)CC(Cl)Br + ethane (CC)
Broken: C-C in CCC(Br)CC(=O)O 375, Cl-H in hydrogen chloride (Cl) 431
Formed: C-Cl in O=C(O)CC(Cl)Br 333, C-H in ethane (CC) 423
ΔH = 806 - 756 = 50 kJ/mol